Calculated forces (±9 kJ/mol/nm), one bond to hydrogen stretched or pressed. Atoms in the order of the SMILES, hydrogens last

molecule             bond    relaxed length (nm)  length (nm)  force on H, away from its neighbour (kJ/mol/nm)  energy above the relaxed shape (kJ/mol)
O/N=C\C=C\Cc1ccccc1  C6–H18  0.1092               0.0961       6042                                             34.6